A molecule relaxed and distorted: computed positions (Å); atoms in the order of the SMILES, hydrogens last

**C=C[C@H]1C(=O)OC[C@H]1CC(=O)O**

1.558 eV higher:
22
positions
C -1.992 -2.455 0.189
C -0.971 -1.778 -0.349
C 0.127 -1.195 0.463
C 1.598 -1.501 0.027
O 1.938 -2.501 -0.645
O 2.417 -0.408 0.288
C 1.495 0.554 1.027
C 0.210 0.348 0.616
C -0.215 1.005 -0.689
C -0.293 2.554 -0.606
O -0.103 3.096 0.479
O -0.503 3.134 -1.693
H -2.759 -2.931 -0.431
H -2.136 -2.635 1.245
H -0.783 -1.814 -1.485
H 0.099 -1.502 1.536
H 1.714 0.438 2.048
H 1.974 1.498 0.732
H -0.567 0.664 1.412
H -1.113 0.658 -1.041
H 0.554 0.901 -1.432
H -0.601 4.079 -1.604

Relaxed:
22
positions
C -1.988 -2.463 0.148
C -0.919 -1.845 -0.349
C 0.129 -1.206 0.501
C 1.546 -1.485 0.016
O 1.948 -2.445 -0.570
O 2.342 -0.438 0.341
C 1.575 0.569 1.027
C 0.126 0.327 0.610
C -0.204 1.004 -0.711
C -0.271 2.500 -0.573
O -0.159 3.114 0.456
O -0.487 3.096 -1.760
H -2.733 -2.906 -0.496
H -2.139 -2.548 1.217
H -0.778 -1.792 -1.422
H 0.069 -1.616 1.514
H 1.708 0.440 2.102
H 1.964 1.538 0.731
H -0.562 0.676 1.376
H -1.169 0.670 -1.093
H 0.530 0.764 -1.484
H -0.526 4.045 -1.586